**Effects of one substituent (calculated, gas phase, 298.15 K, from a machine-learned potential, ±0.6 kcal/mol)**

**Bond dissociation enthalpy**

| substituent | molecule | product | bond dissociation enthalpy (kcal/mol) |
| --- | --- | --- | --- |
| chloro | COc1c[nH]c(Cl)n1 | COc1[c][nH]c(Cl)n1 + [H] | 116.8 |
| nitro | COc1c[nH]c([N+](=O)[O-])n1 | COc1[c][nH]c([N+](=O)[O-])n1 + [H] | 122.5 |
| hydroxy | COc1c[nH]c(O)n1 | COc1[c][nH]c(O)n1 + [H] | 113.1 |
| acetoxy | COc1c[nH]c(OC(C)=O)n1 | COc1[c][nH]c(OC(C)=O)n1 + [H] | 116.8 |
| mercapto | COc1c[nH]c(S)n1 | COc1[c][nH]c(S)n1 + [H] | 114.9 |
| vinyl | C=Cc1nc(OC)c[nH]1 | C=Cc1nc(OC)[c][nH]1 + [H] | 115.1 |
| tert-butyl | COc1c[nH]c(C(C)(C)C)n1 | COc1[c][nH]c(C(C)(C)C)n1 + [H] | 116.4 |
| amino | COc1c[nH]c(N)n1 | COc1[c][nH]c(N)n1 + [H] | 111.1 |
| methoxycarbonyl | COC(=O)c1nc(OC)c[nH]1 | COC(=O)c1nc(OC)[c][nH]1 + [H] | 122.1 |
| aminomethyl | COc1c[nH]c(CN)n1 | COc1[c][nH]c(CN)n1 + [H] | 117.3 |
| methylsulfonyl | COc1c[nH]c(S(C)(=O)=O)n1 | COc1[c][nH]c(S(C)(=O)=O)n1 + [H] | 122.5 |
| isopropyl | COc1c[nH]c(C(C)C)n1 | COc1[c][nH]c(C(C)C)n1 + [H] | 116.7 |

| substituent | molecule | product | bond dissociation enthalpy (kcal/mol) |
| --- | --- | --- | --- |
| formyl | O=CCc1cccc(C(=O)OO)c1 | O=CCc1c[c]cc(C(=O)OO)c1 + [H] | 113.5 |
| fluoro | O=C(OO)c1cccc(CF)c1 | O=C(OO)c1c[c]cc(CF)c1 + [H] | 113.4 |
| tert-butyl | CC(C)(C)Cc1cccc(C(=O)OO)c1 | CC(C)(C)Cc1c[c]cc(C(=O)OO)c1 + [H] | 113.1 |
| nitro | O=C(OO)c1cccc(C[N+](=O)[O-])c1 | O=C(OO)c1c[c]cc(C[N+](=O)[O-])c1 + [H] | 113.7 |
| acetoxy | CC(=O)OCc1cccc(C(=O)OO)c1 | CC(=O)OCc1c[c]cc(C(=O)OO)c1 + [H] | 113.4 |
| acetamido | CC(=O)NCc1cccc(C(=O)OO)c1 | CC(=O)NCc1c[c]cc(C(=O)OO)c1 + [H] | 113.2 |
| H | Cc1cccc(C(=O)OO)c1 | Cc1c[c]cc(C(=O)OO)c1 + [H] | 113.1 |
| ethynyl | C#CCc1cccc(C(=O)OO)c1 | C#CCc1c[c]cc(C(=O)OO)c1 + [H] | 113.2 |

**Deprotonation enthalpy**

| substituent | molecule | product | deprotonation enthalpy (kcal/mol) |
| --- | --- | --- | --- |
| aminomethyl | NCC(N)C(=O)OCCc1ccccc1 | NC[C-](N)C(=O)OCCc1ccccc1 | 365.0 |
| isopropyl | CC(C)C(N)C(=O)OCCc1ccccc1 | CC(C)[C-](N)C(=O)OCCc1ccccc1 | 368.4 |
| acetoxy | CC(=O)OC(N)C(=O)OCCc1ccccc1 | CC(=O)O[C-](N)C(=O)OCCc1ccccc1 | 368.6 |
| acetamido | CC(=O)NC(N)C(=O)OCCc1ccccc1 | CC(=O)N[C-](N)C(=O)OCCc1ccccc1 | 357.1 |
| methyl | CC(N)C(=O)OCCc1ccccc1 | C[C-](N)C(=O)OCCc1ccccc1 | 367.6 |
| cyano | N#CC(N)C(=O)OCCc1ccccc1 | N#C[C-](N)C(=O)OCCc1ccccc1 | 338.7 |
| methoxycarbonyl | COC(=O)C(N)C(=O)OCCc1ccccc1 | COC(=O)[C-](N)C(=O)OCCc1ccccc1 | 348.7 |
| ethyl | CCC(N)C(=O)OCCc1ccccc1 | CC[C-](N)C(=O)OCCc1ccccc1 | 366.2 |
| ethynyl | C#CC(N)C(=O)OCCc1ccccc1 | C#C[C-](N)C(=O)OCCc1ccccc1 | 351.4 |
| cyclopropyl | NC(C(=O)OCCc1ccccc1)C1CC1 | N[C-](C(=O)OCCc1ccccc1)C1CC1 | 366.1 |
| bromo | NC(Br)C(=O)OCCc1ccccc1 | N[C-](Br)C(=O)OCCc1ccccc1 | 363.0 |
| carbamoyl | NC(=O)C(N)C(=O)OCCc1ccccc1 | NC(=O)[C-](N)C(=O)OCCc1ccccc1 | 342.1 |